Electron affinities of radicals (calculated, isolated molecules, 298.15 K, machine-learned potential, ±2 kJ/mol)

radical: anion, electron affinity (kJ/mol)
- COC(=O)[CH]NC(=O)C(CCl)C1CC1: COC(=O)[CH-]NC(=O)C(CCl)C1CC1, 174.8
- CN(C[NH])C(=O)CC#N: CN(C[NH-])C(=O)CC#N, 196.9
- [CH2]C(=O)OCN=C(Cc1ccc(Cl)cc1)OC: [CH2-]C(=O)OCN=C(Cc1ccc(Cl)cc1)OC, 219.1
- [CH2]S(=O)(=O)CC[N+](C)(C)[O-]: [CH2-]S(=O)(=O)CC[N+](C)(C)[O-], 242.7
- [CH2]C(=O)Oc1cnc(-c2ccccc2)nc1: [CH2-]C(=O)Oc1cnc(-c2ccccc2)nc1, 250.5
- C[N+](C)([O-])C[CH]S(C)(=O)=O: C[N+](C)([O-])C[CH-]S(C)(=O)=O, 262.8
- CN(CN)C(=O)[CH]C#N: CN(CN)C(=O)[CH-]C#N, 263.2
- COC(=O)C1=C[N]c2cc(Cl)ccc21: COC(=O)c1c[n-]c2cc(Cl)ccc12, 314.1
- COC(=O)C[N]C(=O)C(CCl)C1CC1: COC(=O)C[N-]C(=O)C(CCl)C1CC1, 315.6